**Electron affinities of radicals (computed, isolated molecules, 298.15 K, from a machine-learned potential, ±0.5 kcal/mol)**

radical: anion; electron affinity (kcal/mol)
- CSCCCC[N]C(C)=O: CSCCCC[N-]C(C)=O; 65.7
- [CH2]C(=O)NCCCCSC: [CH2-]C(=O)NCCCCSC; 39.3